Computed bond dissociation enthalpy by substituent (isolated molecules, 298.15 K, ±0.02 eV)

substituent: molecule, product, bond dissociation enthalpy (eV)
chloro: O=C(CS)NCCl, O=C([CH]S)NCCl + [H], 3.701
methylthio: CSCNC(=O)CS, CSCNC(=O)[CH]S + [H], 3.706
phenyl: O=C(CS)NCc1ccccc1, O=C([CH]S)NCc1ccccc1 + [H], 3.729
carboxy: O=C(O)CNC(=O)CS, O=C(O)CNC(=O)[CH]S + [H], 3.741
mercapto: O=C(CS)NCS, O=C([CH]S)NCS + [H], 3.901

phenyl: O=[N+]([O-])c1cccc(NCc2ccccc2)c1, O=[N+]([O-])c1[c]c(NCc2ccccc2)ccc1 + [H], 4.987
isopropyl: CC(C)CNc1cccc([N+](=O)[O-])c1, CC(C)CNc1[c]c([N+](=O)[O-])ccc1 + [H], 4.990
ethynyl: C#CCNc1cccc([N+](=O)[O-])c1, C#CCNc1[c]c([N+](=O)[O-])ccc1 + [H], 5.005
dimethylamino: CN(C)CNc1cccc([N+](=O)[O-])c1, CN(C)CNc1[c]c([N+](=O)[O-])ccc1 + [H], 5.006
carboxy: O=C(O)CNc1cccc([N+](=O)[O-])c1, O=C(O)CNc1[c]c([N+](=O)[O-])ccc1 + [H], 5.014

acetyl: CC(=O)c1cccc(C=O)c1, CC(=O)c1[c]ccc(C=O)c1 + [H], 4.867
vinyl: C=Cc1cccc(C=O)c1, C=Cc1[c]ccc(C=O)c1 + [H], 4.868
phenyl: O=Cc1cccc(-c2ccccc2)c1, O=Cc1cc[c]c(-c2ccccc2)c1 + [H], 4.884
amino: Nc1cccc(C=O)c1, Nc1[c]ccc(C=O)c1 + [H], 4.911
ethynyl: C#Cc1cccc(C=O)c1, C#Cc1[c]ccc(C=O)c1 + [H], 4.951